## Computed effects of one substituent (gas phase, 298.15 K, ±2 kJ/mol)

### Bond dissociation enthalpy

substituent    molecule             product                     bond dissociation enthalpy (kJ/mol)
dimethylamino  CN(C)CC(=O)CON=O     CN(C)C[C]=O + [CH2]ON=O     329
amino          NCC(=O)CON=O         NC[C]=O + [CH2]ON=O         330
bromo          O=NOCC(=O)CBr        [CH2]ON=O + O=[C]CBr        330
mercapto       O=NOCC(=O)CS         [CH2]ON=O + O=[C]CS         331
H              CC(=O)CON=O          C[C]=O + [CH2]ON=O          332
fluoro         O=NOCC(=O)CF         [CH2]ON=O + O=[C]CF         335
phenyl         O=NOCC(=O)Cc1ccccc1  [CH2]ON=O + O=[C]Cc1ccccc1  338

### Deprotonation enthalpy

substituent      molecule                              product                                   deprotonation enthalpy (kJ/mol)
nitro            O=[N+]([O-])CNS(=O)(=O)C[N+](=O)[O-]  O=[N+]([O-])[CH-]NS(=O)(=O)C[N+](=O)[O-]  1387
formyl           O=CCNS(=O)(=O)C[N+](=O)[O-]           O=C[CH-]NS(=O)(=O)C[N+](=O)[O-]           1395
acetyl           CC(=O)CNS(=O)(=O)C[N+](=O)[O-]        CC(=O)[CH-]NS(=O)(=O)C[N+](=O)[O-]        1411
carboxy          O=C(O)CNS(=O)(=O)C[N+](=O)[O-]        O=C(O)[CH-]NS(=O)(=O)C[N+](=O)[O-]        1425
methylsulfonyl   CS(=O)(=O)CNS(=O)(=O)C[N+](=O)[O-]    CS(=O)(=O)[CH-]NS(=O)(=O)C[N+](=O)[O-]    1433
methoxycarbonyl  COC(=O)CNS(=O)(=O)C[N+](=O)[O-]       COC(=O)[CH-]NS(=O)(=O)C[N+](=O)[O-]       1436
cyano            N#CCNS(=O)(=O)C[N+](=O)[O-]           N#C[CH-]NS(=O)(=O)C[N+](=O)[O-]           1439
carbamoyl        NC(=O)CNS(=O)(=O)C[N+](=O)[O-]        NC(=O)[CH-]NS(=O)(=O)C[N+](=O)[O-]        1446